Computed effects of one substituent (gas phase, 298.15 K, from a machine-learned potential, ±0.02 eV):

Bond dissociation enthalpy:

substituent	molecule	product	bond dissociation enthalpy (eV)
methylthio	CSc1cnco1	CSc1cn[c]o1 + [H]	5.064
cyclopropyl	c1ncc(C2CC2)o1	[c]1ncc(C2CC2)o1 + [H]	5.132
dimethylamino	CN(C)c1cnco1	CN(C)c1cn[c]o1 + [H]	5.136
benzyl	c1ccc(Cc2cnco2)cc1	[c]1ncc(Cc2ccccc2)o1 + [H]	5.137
isopropyl	CC(C)c1cnco1	CC(C)c1cn[c]o1 + [H]	5.137
propynyl	CC#Cc1cnco1	CC#Cc1cn[c]o1 + [H]	5.143
allyl	C=CCc1cnco1	C=CCc1cn[c]o1 + [H]	5.145
methoxymethyl	COCc1cnco1	COCc1cn[c]o1 + [H]	5.150
dihydroxyboryl	OB(O)c1cnco1	OB(O)c1cn[c]o1 + [H]	5.150
isopropenyl	C=C(C)c1cnco1	C=C(C)c1cn[c]o1 + [H]	5.150
amino	Nc1cnco1	Nc1cn[c]o1 + [H]	5.151
hydroxymethyl	OCc1cnco1	OCc1cn[c]o1 + [H]	5.152
difluoromethyl	FC(F)c1cnco1	FC(F)c1cn[c]o1 + [H]	5.152
hydroxy	Oc1cnco1	Oc1cn[c]o1 + [H]	5.152
silyl	[SiH3]c1cnco1	[SiH3]c1cn[c]o1 + [H]	5.152
2-hydroxyethyl	OCCc1cnco1	OCCc1cn[c]o1 + [H]	5.153
4-aminophenyl	Nc1ccc(-c2cnco2)cc1	Nc1ccc(-c2cn[c]o2)cc1 + [H]	5.154
vinyl	C=Cc1cnco1	C=Cc1cn[c]o1 + [H]	5.155
4-methylphenyl	Cc1ccc(-c2cnco2)cc1	Cc1ccc(-c2cn[c]o2)cc1 + [H]	5.157
ethynyl	C#Cc1cnco1	C#Cc1cn[c]o1 + [H]	5.157
2-oxopropyl	CC(=O)Cc1cnco1	CC(=O)Cc1cn[c]o1 + [H]	5.158
methylsulfinyl	CS(=O)c1cnco1	CS(=O)c1cn[c]o1 + [H]	5.159
oxiranyl	c1ncc(C2CO2)o1	[c]1ncc(C2CO2)o1 + [H]	5.160
phenyl	c1ccc(-c2cnco2)cc1	[c]1ncc(-c2ccccc2)o1 + [H]	5.160
methoxy	COc1cnco1	COc1cn[c]o1 + [H]	5.160
acetoxy	CC(=O)Oc1cnco1	CC(=O)Oc1cn[c]o1 + [H]	5.165
4-fluorophenyl	Fc1ccc(-c2cnco2)cc1	Fc1ccc(-c2cn[c]o2)cc1 + [H]	5.165
bromo	Brc1cnco1	Brc1cn[c]o1 + [H]	5.170
chloro	Clc1cnco1	Clc1cn[c]o1 + [H]	5.170
4-pyridyl	c1cc(-c2cnco2)ccn1	[c]1ncc(-c2ccncc2)o1 + [H]	5.170
fluoromethyl	FCc1cnco1	FCc1cn[c]o1 + [H]	5.170
methoxycarbonyl	COC(=O)c1cnco1	COC(=O)c1cn[c]o1 + [H]	5.173
2-furyl	c1coc(-c2cnco2)c1	[c]1ncc(-c2ccco2)o1 + [H]	5.173
4-nitrophenyl	O=[N+]([O-])c1ccc(-c2cnco2)cc1	O=[N+]([O-])c1ccc(-c2cn[c]o2)cc1 + [H]	5.177
fluoro	Fc1cnco1	Fc1cn[c]o1 + [H]	5.178
formyl	O=Cc1cnco1	O=Cc1cn[c]o1 + [H]	5.178
carboxy	O=C(O)c1cnco1	O=C(O)c1cn[c]o1 + [H]	5.185
methylsulfonyl	CS(=O)(=O)c1cnco1	CS(=O)(=O)c1cn[c]o1 + [H]	5.186
cyano	N#Cc1cnco1	N#Cc1cn[c]o1 + [H]	5.199
nitro	O=[N+]([O-])c1cnco1	O=[N+]([O-])c1cn[c]o1 + [H]	5.212

substituent	molecule	product	bond dissociation enthalpy (eV)
trifluoromethoxy	Nc1ccc(OC(F)(F)F)cc1	Nc1[c]cc(OC(F)(F)F)cc1 + [H]	4.877
dimethylamino	CN(C)c1ccc(N)cc1	CN(C)c1c[c]c(N)cc1 + [H]	4.887
tert-butyl	CC(C)(C)c1ccc(N)cc1	CC(C)(C)c1c[c]c(N)cc1 + [H]	4.894
isopropyl	CC(C)c1ccc(N)cc1	CC(C)c1c[c]c(N)cc1 + [H]	4.894
benzyl	Nc1ccc(Cc2ccccc2)cc1	Nc1[c]cc(Cc2ccccc2)cc1 + [H]	4.898
cyclopropyl	Nc1ccc(C2CC2)cc1	Nc1[c]cc(C2CC2)cc1 + [H]	4.898
amino	Nc1ccc(N)cc1	Nc1[c]cc(N)cc1 + [H]	4.898
methoxy	COc1ccc(N)cc1	COc1c[c]c(N)cc1 + [H]	4.899
methyl	Cc1ccc(N)cc1	Cc1c[c]c(N)cc1 + [H]	4.899
ethyl	CCc1ccc(N)cc1	CCc1c[c]c(N)cc1 + [H]	4.899
aminomethyl	NCc1ccc(N)cc1	NCc1c[c]c(N)cc1 + [H]	4.900
vinyl	C=Cc1ccc(N)cc1	C=Cc1c[c]c(N)cc1 + [H]	4.902
methylthio	CSc1ccc(N)cc1	CSc1c[c]c(N)cc1 + [H]	4.903
acetamido	CC(=O)Nc1ccc(N)cc1	CC(=O)Nc1c[c]c(N)cc1 + [H]	4.903
phenyl	Nc1ccc(-c2ccccc2)cc1	Nc1[c]cc(-c2ccccc2)cc1 + [H]	4.905
hydroxy	Nc1ccc(O)cc1	Nc1[c]cc(O)cc1 + [H]	4.906
H	Nc1ccccc1	Nc1[c]cccc1 + [H]	4.907
mercapto	Nc1ccc(S)cc1	Nc1[c]cc(S)cc1 + [H]	4.907
methylsulfinyl	CS(=O)c1ccc(N)cc1	CS(=O)c1c[c]c(N)cc1 + [H]	4.908
acetyl	CC(=O)c1ccc(N)cc1	CC(=O)c1c[c]c(N)cc1 + [H]	4.908
hydroxymethyl	Nc1ccc(CO)cc1	Nc1[c]cc(CO)cc1 + [H]	4.911
carboxymethyl	Nc1ccc(CC(=O)O)cc1	Nc1[c]cc(CC(=O)O)cc1 + [H]	4.912
formyl	Nc1ccc(C=O)cc1	Nc1[c]cc(C=O)cc1 + [H]	4.914
bromo	Nc1ccc(Br)cc1	Nc1[c]cc(Br)cc1 + [H]	4.914
oxiranyl	Nc1ccc(C2CO2)cc1	Nc1[c]cc(C2CO2)cc1 + [H]	4.915
ethynyl	C#Cc1ccc(N)cc1	C#Cc1c[c]c(N)cc1 + [H]	4.917
chloro	Nc1ccc(Cl)cc1	Nc1[c]cc(Cl)cc1 + [H]	4.917
carbamoyl	NC(=O)c1ccc(N)cc1	NC(=O)c1c[c]c(N)cc1 + [H]	4.919
fluoro	Nc1ccc(F)cc1	Nc1[c]cc(F)cc1 + [H]	4.920
acetoxy	CC(=O)Oc1ccc(N)cc1	CC(=O)Oc1c[c]c(N)cc1 + [H]	4.920
methoxycarbonyl	COC(=O)c1ccc(N)cc1	COC(=O)c1c[c]c(N)cc1 + [H]	4.921
carboxy	Nc1ccc(C(=O)O)cc1	Nc1[c]cc(C(=O)O)cc1 + [H]	4.926
methylsulfonyl	CS(=O)(=O)c1ccc(N)cc1	CS(=O)(=O)c1c[c]c(N)cc1 + [H]	4.932
trifluoromethyl	Nc1ccc(C(F)(F)F)cc1	Nc1[c]cc(C(F)(F)F)cc1 + [H]	4.935
cyano	N#Cc1ccc(N)cc1	N#Cc1c[c]c(N)cc1 + [H]	4.938
nitro	Nc1ccc([N+](=O)[O-])cc1	Nc1[c]cc([N+](=O)[O-])cc1 + [H]	4.944

Proton affinity:

substituent	molecule	product	proton affinity (eV)
nitro	CCNC(=O)C(N)[N+](=O)[O-]	CCNC(=[OH+])C(N)[N+](=O)[O-]	9.117
cyano	CCNC(=O)C(N)C#N	CCNC(=[OH+])C(N)C#N	9.155
bromo	CCNC(=O)C(N)Br	CCNC(=[OH+])C(N)Br	9.250
chloro	CCNC(=O)C(N)Cl	CCNC(=[OH+])C(N)Cl	9.323
fluoro	CCNC(=O)C(N)F	CCNC(=[OH+])C(N)F	9.328
trifluoromethyl	CCNC(=O)C(N)C(F)(F)F	CCNC(=[OH+])C(N)C(F)(F)F	9.334
formyl	CCNC(=O)C(N)C=O	CCNC(=[OH+])C(N)C=O	9.356
carboxy	CCNC(=O)C(N)C(=O)O	CCNC(=[OH+])C(N)C(=O)O	9.365
hydroxy	CCNC(=O)C(N)O	CCNC(=[OH+])C(N)O	9.394
methylsulfonyl	CCNC(=O)C(N)S(C)(=O)=O	CCNC(=[OH+])C(N)S(C)(=O)=O	9.399
mercapto	CCNC(=O)C(N)S	CCNC(=[OH+])C(N)S	9.500
acetyl	CCNC(=O)C(N)C(C)=O	CCNC(=[OH+])C(N)C(C)=O	9.507
carbamoyl	CCNC(=O)C(N)C(N)=O	CCNC(=[OH+])C(N)C(N)=O	9.543
acetoxy	CCNC(=O)C(N)OC(C)=O	CCNC(=[OH+])C(N)OC(C)=O	9.605
ethynyl	C#CC(N)C(=O)NCC	C#CC(N)C(=[OH+])NCC	9.609
H	CCNC(=O)CN	CCNC(=[OH+])CN	9.624
methylthio	CCNC(=O)C(N)SC	CCNC(=[OH+])C(N)SC	9.641
methyl	CCNC(=O)C(C)N	CCNC(=[OH+])C(C)N	9.674
phenoxy	CCNC(=O)C(N)Oc1ccccc1	CCNC(=[OH+])C(N)Oc1ccccc1	9.676
methoxy	CCNC(=O)C(N)OC	CCNC(=[OH+])C(N)OC	9.683
amino	CCNC(=O)C(N)N	CCNC(=[OH+])C(N)N	9.683
acetamido	CCNC(=O)C(N)NC(C)=O	CCNC(=[OH+])C(N)NC(C)=O	9.699
methoxycarbonyl	CCNC(=O)C(N)C(=O)OC	CCNC(=[OH+])C(N)C(=O)OC	9.705
vinyl	C=CC(N)C(=O)NCC	C=CC(N)C(=[OH+])NCC	9.708
hydroxymethyl	CCNC(=O)C(N)CO	CCNC(=[OH+])C(N)CO	9.712
benzyl	CCNC(=O)C(N)Cc1ccccc1	CCNC(=[OH+])C(N)Cc1ccccc1	9.728
ethyl	CCNC(=O)C(N)CC	CCNC(=[OH+])C(N)CC	9.731
isopropyl	CCNC(=O)C(N)C(C)C	CCNC(=[OH+])C(N)C(C)C	9.758
cyclopropyl	CCNC(=O)C(N)C1CC1	CCNC(=[OH+])C(N)C1CC1	9.786
tert-butyl	CCNC(=O)C(N)C(C)(C)C	CCNC(=[OH+])C(N)C(C)(C)C	9.790
dimethylamino	CCNC(=O)C(N)N(C)C	CCNC(=[OH+])C(N)N(C)C	9.804
phenyl	CCNC(=O)C(N)c1ccccc1	CCNC(=[OH+])C(N)c1ccccc1	9.813
4-methoxyphenyl	CCNC(=O)C(N)c1ccc(OC)cc1	CCNC(=[OH+])C(N)c1ccc(OC)cc1	9.912
aminomethyl	CCNC(=O)C(N)CN	CCNC(=[OH+])C(N)CN	10.057